Geometry and vibrations (computed, gas phase, Å, at the energy minimum)

CC(=O)[C@@H]1CC[C@H]1[S@](C)=O, C7H12O2S:

Frequencies (harmonic, cm-1): 44, 56, 93, 108, 135, 168, 201, 215, 265, 291, 357, 405, 493, 514, 588, 609, 704, 718, 786, 880, 928, 948, 950, 961, 962, 981, 1028, 1064, 1099, 1105, 1111, 1183, 1216, 1224, 1251, 1265, 1273, 1304, 1336, 1375, 1403, 1444, 1472, 1473, 1484, 1485, 1504, 1763, 3042, 3049, 3052, 3065, 3076, 3096, 3112, 3130, 3146, 3156, 3162, 3164
Zero-point energy: 4.927 eV
Entropy at 298.15 K (vibrations below 60 cm^-1 counted as 60): 444.6 J/(mol K)
Rotational constants (GHz): 1.694, 0.881, 0.700

22
CC(=O)[C@@H]1CC[C@H]1[S@](C)=O C7H12O2S
C -0.111 -2.136 -0.510
H -0.352 3.074 -1.918
H 1.266 0.133 -0.086
H -1.351 0.569 2.658
H 1.093 -1.183 -2.170
H 1.236 2.482 -1.371
C -0.419 1.318 -0.700
C 0.238 -0.007 -0.431
H -0.660 -0.887 -2.232
O 1.624 -1.259 2.000
H 0.049 0.463 3.770
H -1.570 -0.809 0.527
H 0.258 1.150 2.137
S 0.143 -1.224 2.135
C 0.192 -1.059 -1.575
C -0.500 -1.008 0.467
O -1.436 1.654 -0.129
C -0.277 0.414 2.734
H 0.396 1.632 -2.655
C 0.248 2.189 -1.730
H -0.870 -2.878 -0.741
H 0.803 -2.626 -0.179

CC(=O)[C@@H]1CC[C@@H]1[N+](=O)[O-], C6H9NO3:

Frequencies (harmonic, cm-1): 52, 56, 110, 138, 155, 236, 255, 332, 337, 496, 510, 591, 617, 712, 762, 774, 812, 898, 938, 955, 977, 1014, 1058, 1079, 1099, 1141, 1197, 1214, 1250, 1260, 1275, 1282, 1348, 1374, 1403, 1414, 1471, 1478, 1485, 1497, 1605, 1770, 3043, 3088, 3105, 3106, 3116, 3118, 3152, 3168, 3174
Zero-point energy: 4.122 eV
Entropy at 298.15 K (vibrations below 60 cm^-1 counted as 60): 410.2 J/(mol K)
Rotational constants (GHz): 1.789, 1.365, 0.980

19
CC(=O)[C@@H]1CC[C@@H]1[N+](=O)[O-] C6H9NO3
H -1.343 1.336 2.059
N -0.286 1.530 -1.332
C -0.421 -0.552 0.198
O 1.476 0.600 1.041
H -1.304 -0.200 -1.784
C 0.310 0.314 1.210
O -0.904 2.195 -0.512
C -0.475 0.774 2.402
H 1.327 -1.961 0.252
H -1.402 -0.839 0.568
C -0.405 0.048 -1.223
C 0.484 -1.682 -0.374
C 0.812 -0.793 -1.597
H 0.808 -1.249 -2.582
H -0.840 -0.092 2.956
H 0.145 1.392 3.043
O 0.386 1.973 -2.245
H 1.727 -0.230 -1.443
H -0.096 -2.563 -0.636

CC(=O)[C@@H]1CC[C@H]1[N+](=O)[O-], C6H9NO3:

Frequencies (harmonic, cm-1): 20, 35, 91, 149, 166, 201, 253, 322, 345, 493, 504, 597, 616, 650, 759, 803, 828, 929, 938, 957, 982, 1002, 1058, 1076, 1130, 1142, 1197, 1222, 1241, 1252, 1269, 1278, 1349, 1384, 1411, 1419, 1474, 1483, 1490, 1510, 1601, 1772, 3040, 3090, 3092, 3097, 3109, 3110, 3154, 3165, 3167
Zero-point energy: 4.118 eV
Entropy at 298.15 K (vibrations below 60 cm^-1 counted as 60): 413.5 J/(mol K)
Rotational constants (GHz): 2.016, 1.057, 0.795

19
CC(=O)[C@@H]1CC[C@H]1[N+](=O)[O-] C6H9NO3
H 0.414 -1.634 0.629
C 1.371 1.046 -2.057
C -0.440 -0.976 0.481
C -0.994 -0.398 1.780
H -0.788 0.898 -0.552
H 0.908 0.681 1.989
O 2.329 0.069 -0.101
H -0.854 -0.981 2.684
H -0.460 1.802 1.756
C -0.068 0.816 1.529
O -1.168 -1.577 -1.629
O -2.251 -2.367 0.079
H 2.382 1.032 -2.451
C 0.000 0.423 0.029
N -1.369 -1.697 -0.429
C 1.342 0.488 -0.666
H 0.981 2.065 -2.053
H 0.709 0.450 -2.686
H -2.045 -0.140 1.668

CC(=O)[C@@H]1CC[C@@H]1[Si](C)(C)C, C9H18OSi:

Frequencies (harmonic, cm-1): 58, 72, 100, 123, 140, 147, 152, 163, 188, 191, 204, 212, 219, 244, 311, 350, 375, 554, 579, 608, 658, 662, 682, 700, 703, 764, 768, 771, 859, 867, 871, 894, 938, 948, 954, 971, 1023, 1041, 1047, 1095, 1176, 1211, 1214, 1240, 1260, 1273, 1286, 1288, 1293, 1298, 1379, 1406, 1458, 1461, 1463, 1469, 1472, 1474, 1479, 1485, 1496, 1512, 1763, 3025, 3026, 3027, 3034, 3039, 3050, 3054, 3080, 3102, 3103, 3104, 3108, 3109, 3110, 3118, 3125, 3141, 3160
Zero-point energy: 6.793 eV
Entropy at 298.15 K (vibrations below 60 cm^-1 counted as 60): 499.1 J/(mol K)
Rotational constants (GHz): 1.221, 0.805, 0.656

29
CC(=O)[C@@H]1CC[C@@H]1[Si](C)(C)C C9H18OSi
H 0.630 -1.271 -2.625
H 3.142 1.220 0.765
C 1.596 -1.257 -0.709
H -2.769 -1.660 -0.292
C -0.792 -0.521 2.091
C 0.264 0.990 -0.417
H 1.377 2.836 0.041
C 1.009 1.951 0.559
H -1.994 -0.963 -1.711
H -1.684 -0.954 2.548
C -2.537 1.426 0.518
H 1.190 -2.870 -2.059
H -1.121 -2.121 -0.698
H -3.421 1.028 1.019
C 1.419 -1.809 -2.100
H 2.159 0.658 -1.456
H -0.023 -1.291 2.046
H -2.844 1.780 -0.467
H -0.099 1.460 -1.334
H 2.343 -1.658 -2.660
C 2.109 0.884 0.719
Si -1.203 0.120 0.387
C -1.821 -1.285 -0.683
C 1.636 0.242 -0.592
H 1.908 0.214 1.553
H 0.482 2.267 1.459
H -2.191 2.287 1.091
H -0.441 0.277 2.747
O 1.677 -1.982 0.262

CC(=O)[C@@H]1CC[C@H]1c1ccc(Cl)cc1, C12H13ClO:

Frequencies (harmonic, cm-1): 32, 38, 45, 93, 120, 128, 161, 216, 259, 266, 334, 369, 380, 416, 473, 519, 558, 583, 607, 643, 696, 726, 774, 798, 841, 844, 903, 938, 948, 956, 970, 979, 982, 1009, 1034, 1050, 1098, 1119, 1122, 1131, 1193, 1198, 1218, 1225, 1238, 1255, 1267, 1274, 1307, 1324, 1371, 1386, 1406, 1443, 1472, 1484, 1493, 1512, 1533, 1619, 1646, 1768, 3038, 3052, 3064, 3069, 3083, 3107, 3127, 3146, 3163, 3176, 3177, 3211, 3212
Zero-point energy: 5.977 eV
Entropy at 298.15 K (vibrations below 60 cm^-1 counted as 60): 484.5 J/(mol K)
Rotational constants (GHz): 1.386, 0.284, 0.260

27
CC(=O)[C@@H]1CC[C@H]1c1ccc(Cl)cc1 C12H13ClO
H 0.228 -1.551 -0.972
H 4.017 0.905 0.114
H -3.387 -0.810 -1.142
H 0.392 -0.973 2.062
H -0.249 -2.378 2.962
H 0.875 3.801 0.202
H -0.762 2.054 -0.394
C -0.508 -1.509 2.366
C -0.296 -0.603 -0.827
H -1.104 -0.817 2.964
H -1.580 0.645 -2.080
C 0.282 1.789 -0.285
C -1.520 -0.857 0.117
C 2.042 0.166 -0.336
H -1.048 -0.809 -2.946
C -2.362 -1.168 -1.128
H -1.808 0.082 0.593
C 2.535 2.447 0.191
C 2.970 1.145 0.000
H -2.348 -2.238 -1.324
C -1.298 -1.925 1.153
H 2.378 -0.853 -0.485
O -1.689 -3.062 0.993
C 0.689 0.467 -0.484
Cl 3.678 3.678 0.609
C -1.318 -0.407 -1.973
C 1.193 2.780 0.050

CC(=O)[C@@H]1CC[C@@H]1c1ccc(N)cc1, C12H15NO:

Frequencies (harmonic, cm-1): 43, 66, 75, 100, 121, 147, 199, 234, 272, 276, 305, 378, 394, 411, 419, 514, 527, 567, 610, 640, 647, 669, 735, 751, 773, 830, 834, 847, 883, 909, 946, 949, 966, 975, 994, 1022, 1031, 1041, 1076, 1104, 1109, 1147, 1192, 1199, 1203, 1232, 1243, 1260, 1268, 1280, 1308, 1320, 1356, 1372, 1388, 1407, 1470, 1472, 1476, 1483, 1500, 1560, 1630, 1656, 1674, 1760, 3037, 3057, 3072, 3078, 3082, 3108, 3133, 3148, 3160, 3162, 3171, 3180, 3195, 3566, 3669
Zero-point energy: 6.699 eV
Entropy at 298.15 K (vibrations below 60 cm^-1 counted as 60): 476.7 J/(mol K)
Rotational constants (GHz): 1.360, 0.440, 0.401

29
CC(=O)[C@@H]1CC[C@@H]1c1ccc(N)cc1 C12H15NO
O 0.988 -0.488 -2.713
N -2.623 -2.491 2.500
H -1.631 0.485 -1.324
C 0.920 1.517 -1.422
H 3.308 1.017 0.507
C 1.096 1.130 0.101
H 0.946 -1.609 -0.190
H -2.312 -3.446 2.563
H 2.807 2.611 -1.370
H 0.350 2.430 -1.592
C -0.698 -2.087 1.077
C -1.191 0.388 -2.317
C -0.817 0.614 1.637
H -0.648 -3.144 0.850
H 1.087 2.063 0.665
C 0.310 0.387 -2.213
H -3.017 -2.179 3.371
H 2.647 -0.308 -0.473
C 0.206 -1.212 0.492
H -1.533 -0.528 -2.790
H -1.512 1.250 -2.905
H -2.479 0.132 2.906
C 2.555 0.749 -0.231
C 0.165 0.158 0.757
C 2.455 1.592 -1.518
H -0.871 1.671 1.868
C -1.727 -0.252 2.228
C -1.677 -1.619 1.955
H 2.894 1.170 -2.418